Computed geometry and vibrations (gas phase, Å, at the energy minimum)

**CC[C@@H]1CCC[C@@H](F)N1, C7H14FN**

23
CC[C@@H]1CCC[C@@H](F)N1
H 1.3086 2.3212 -2.0562
C 0.0672 0.5400 -2.1205
C 0.9488 1.6595 -0.0667
C -0.1623 -0.7047 -1.2719
H 2.1420 0.8326 -1.6054
H 0.3328 -2.1374 1.0157
C 1.1975 1.3740 -1.5307
H 1.7820 2.1858 0.3954
H -1.3777 -2.1861 0.6127
H -1.0025 -1.2846 -1.6570
C -0.9597 -1.2473 2.4982
H 0.5740 0.6965 1.6470
H -0.1491 -0.7391 3.0208
H -1.3725 0.2435 0.2133
N 0.6818 0.4799 0.6664
H -1.1738 -2.1582 3.0546
H 0.7249 -1.3440 -1.3020
C -0.4362 -0.3317 0.1768
H 0.3021 0.2672 -3.1493
C -0.5958 -1.5636 1.0531
F -0.1418 2.5702 0.0046
H -1.8438 -0.6103 2.5458
H -0.8468 1.1367 -2.1446

Vibrational wavenumbers, cm⁻¹: 88, 109, 158, 218, 228, 273, 354, 398, 415, 474, 513, 526, 711, 735, 787, 812, 863, 880, 911, 946, 952, 1014, 1041, 1064, 1080, 1128, 1142, 1162, 1188, 1228, 1245, 1292, 1304, 1327, 1358, 1368, 1380, 1388, 1395, 1407, 1419, 1445, 1477, 1484, 1491, 1504, 1505, 1512, 1534, 2965, 3025, 3034, 3036, 3044, 3053, 3074, 3083, 3092, 3096, 3108, 3110, 3116, 3558
Zero-point energy: 131.0 kcal/mol
Entropy at 298.15 K (vibrations below 60 cm^-1 counted as 60): 385.7 J/(mol K)
Rotational constants (GHz): 2.573, 1.189, 0.935

**CC[C@@H]1CCC[C@H](F)N1, C7H14FN**

23
CC[C@@H]1CCC[C@H](F)N1
H -0.7241 -0.2339 -1.1873
C -1.3883 1.4121 0.0059
H 1.8188 -1.2187 1.6788
H -0.0935 -2.5700 -0.2916
C -0.5105 0.1860 -0.1882
H -0.0627 -2.8339 1.4413
H 1.6904 -0.9477 -1.3387
C 0.1162 -2.0878 0.6676
H -0.1900 2.9287 -0.9970
H -1.8545 -1.1974 0.7479
C -0.8113 -0.8917 0.8424
H -1.3185 2.0769 -2.0554
N 0.9013 0.5619 -0.0745
H -2.4293 1.0826 -0.0083
H -0.6774 -0.4618 1.8383
C -1.1848 2.4871 -1.0533
H 1.1173 1.2901 -0.7442
H -1.1907 1.8209 0.9987
H 2.2522 -2.4585 0.4933
F 3.0814 -0.0636 -0.2294
H -1.9003 3.2978 -0.9278
C 1.5713 -1.6338 0.7010
C 1.7872 -0.5455 -0.3195

Vibrational wavenumbers, cm⁻¹: 87, 126, 158, 195, 237, 286, 338, 396, 422, 452, 498, 545, 557, 775, 817, 858, 872, 908, 932, 963, 989, 1038, 1063, 1077, 1087, 1143, 1164, 1173, 1182, 1210, 1247, 1286, 1304, 1321, 1350, 1364, 1374, 1381, 1383, 1411, 1418, 1439, 1477, 1487, 1492, 1497, 1506, 1509, 1526, 2904, 2959, 3026, 3033, 3034, 3038, 3057, 3078, 3086, 3091, 3109, 3113, 3117, 3522
Zero-point energy: 130.8 kcal/mol
Entropy at 298.15 K (vibrations below 60 cm^-1 counted as 60): 386.5 J/(mol K)
Rotational constants (GHz): 2.333, 1.190, 0.838

**CC(C)(C)/C(=C\CN)C1CC1, C10H19N**

30
CC(C)(C)/C(=C\CN)C1CC1
N -3.3476 -0.8521 -0.5050
H 2.1254 -0.8914 -1.4561
H 1.4090 -2.0105 3.0481
H -2.3246 0.9575 -0.5584
H 2.6027 0.4932 -0.4672
H -1.4116 -0.9575 1.6590
C 1.1028 -0.9081 1.1524
H -3.6599 -1.5303 0.1789
H -0.7110 2.2396 -0.5510
H 1.5939 0.9689 2.2259
H 0.0780 0.4416 -3.0739
C 0.9739 -1.1149 2.6316
H 0.0757 -0.7766 3.1237
C 0.3177 1.9559 -0.7626
H -2.7789 -1.3688 -1.1651
H 0.9372 2.2982 0.0669
H 2.2161 0.7130 -2.1742
C 1.9064 -0.0581 2.1058
H 2.9710 -0.2264 2.1705
H -0.2450 -1.1071 -2.2935
H -3.1197 0.6043 0.9481
C 0.4695 0.4411 -0.9508
C 1.9442 0.1675 -1.2699
C -0.3286 -0.0257 -2.1755
H -1.3828 0.2312 -2.1239
H 1.6873 -1.6630 0.6419
C -1.2479 -0.3775 0.7561
C -2.5149 0.1623 0.1548
C 0.0221 -0.2865 0.3276
H 0.6395 2.4803 -1.6645

Vibrational wavenumbers, cm⁻¹: 43, 81, 101, 130, 195, 213, 218, 226, 256, 261, 289, 317, 336, 362, 387, 407, 472, 518, 544, 647, 673, 791, 825, 839, 874, 890, 909, 917, 941, 947, 951, 960, 1026, 1049, 1052, 1060, 1077, 1089, 1100, 1141, 1157, 1198, 1204, 1235, 1245, 1253, 1281, 1352, 1383, 1388, 1399, 1401, 1415, 1431, 1469, 1486, 1492, 1495, 1504, 1512, 1513, 1526, 1529, 1665, 1688, 3028, 3032, 3037, 3057, 3096, 3100, 3106, 3122, 3127, 3130, 3139, 3140, 3149, 3152, 3154, 3227, 3243, 3489, 3571
Zero-point energy: 172.2 kcal/mol
Entropy at 298.15 K (vibrations below 60 cm^-1 counted as 60): 460.4 J/(mol K)
Rotational constants (GHz): 1.262, 0.893, 0.626

**O=C(O)c1ncco1, C4H3NO3**

11
O=C(O)c1ncco1
O -1.6216 -1.1340 -1.7151
N 0.7383 -0.2337 -0.6358
H 2.7173 0.3721 -0.0213
C -0.3912 -0.0683 -0.0232
H -0.6901 -1.1381 -1.9808
O -2.7409 -0.3673 0.0607
C 1.6690 0.3471 0.2099
H 1.3197 1.3476 2.1853
C 1.0204 0.8312 1.2940
C -1.7126 -0.5249 -0.5271
O -0.3084 0.5683 1.1534

Vibrational wavenumbers, cm⁻¹: 99, 189, 200, 416, 528, 623, 632, 657, 742, 787, 801, 883, 931, 964, 1111, 1142, 1152, 1200, 1302, 1357, 1449, 1535, 1589, 1858, 3283, 3311, 3708
Zero-point energy: 46.4 kcal/mol
Entropy at 298.15 K (vibrations below 60 cm^-1 counted as 60): 333.3 J/(mol K)
Rotational constants (GHz): 5.312, 1.721, 1.300

**OCCCC[C@@H](Br)[C@@H]1CO1, C7H13BrO2**

23
OCCCC[C@@H](Br)[C@@H]1CO1
C 0.3753 0.2231 -0.4383
O 3.0476 -1.3205 -1.1113
C -0.7228 0.3771 0.6018
H -1.6563 -0.0071 0.1850
C -0.9050 1.8242 1.0379
H -1.6512 1.4034 3.0122
H 2.3592 -3.3363 -1.1054
C 0.6065 -1.2038 -0.8924
C 2.6282 -2.5247 -1.7699
H 3.2084 -2.7906 -2.6424
C -1.9435 1.9875 2.1331
C 1.7933 -1.3319 -1.7961
O -3.2538 1.6363 1.7150
H -0.4812 -0.2398 1.4735
H -3.2709 0.6961 1.5291
H 1.3261 0.5705 -0.0218
H 1.7635 -0.7294 -2.6977
Br -0.9439 -1.8847 -1.8797
H 0.7197 -1.8757 -0.0437
H 0.1588 0.8443 -1.3105
H -1.1979 2.4332 0.1801
H 0.0465 2.2181 1.4060
H -2.0069 3.0306 2.4357

Vibrational wavenumbers, cm⁻¹: 33, 47, 78, 93, 130, 141, 166, 236, 265, 285, 292, 347, 424, 472, 538, 649, 752, 836, 844, 871, 892, 952, 961, 1048, 1065, 1076, 1099, 1110, 1129, 1143, 1161, 1169, 1181, 1220, 1234, 1270, 1285, 1314, 1329, 1347, 1385, 1394, 1420, 1425, 1462, 1480, 1482, 1507, 1516, 1536, 3006, 3013, 3023, 3028, 3060, 3073, 3088, 3104, 3107, 3118, 3142, 3217, 3849
Zero-point energy: 122.8 kcal/mol
Entropy at 298.15 K (vibrations below 60 cm^-1 counted as 60): 462.9 J/(mol K)
Rotational constants (GHz): 1.299, 0.430, 0.334

**N#Cc1ccccc1NC(=O)c1ccncn1, C12H8N4O**

25
N#Cc1ccccc1NC(=O)c1ccncn1
H 4.2532 -0.2364 1.5387
H -3.5379 1.9734 -3.5248
H 0.2227 -2.3852 3.0950
C -0.1635 -0.7792 0.9469
N 2.2325 -0.4562 1.2281
O -1.2068 -1.2908 1.3065
H 0.9590 0.3859 -0.2254
C 1.1275 -1.0580 1.6721
C -2.8214 1.5789 -2.8202
C -0.9718 0.5457 -0.9790
H -4.2607 0.4091 -1.7451
C 0.8121 1.8103 -2.0789
H -2.6360 -0.4963 -0.1299
N 3.4813 -1.5239 2.9498
C -1.4880 1.9448 -2.9051
N 0.0017 0.0737 -0.0998
N 1.9389 2.0813 -2.1029
C -3.2229 0.7006 -1.8193
C 1.1333 -1.9135 2.7609
C 3.3549 -0.7220 1.8934
C -0.5660 1.4336 -1.9925
C -2.3178 0.1823 -0.9020
H -1.1442 2.6248 -3.6706
H 2.4581 -2.7680 4.2307
C 2.3619 -2.1148 3.3737

Vibrational wavenumbers, cm⁻¹: 29, 43, 72, 85, 131, 135, 165, 218, 261, 290, 345, 370, 391, 448, 464, 506, 509, 572, 573, 608, 673, 707, 716, 735, 749, 768, 777, 814, 859, 886, 900, 917, 976, 988, 1011, 1012, 1026, 1062, 1081, 1116, 1156, 1181, 1185, 1210, 1213, 1280, 1306, 1320, 1328, 1337, 1421, 1489, 1499, 1511, 1581, 1606, 1628, 1639, 1653, 1756, 2272, 3187, 3195, 3203, 3205, 3219, 3233, 3257, 3496
Zero-point energy: 115.2 kcal/mol
Entropy at 298.15 K (vibrations below 60 cm^-1 counted as 60): 487.6 J/(mol K)
Rotational constants (GHz): 1.078, 0.273, 0.218